## Bond dissociation enthalpies (computed, isolated molecules, 298.15 K, ±2 kJ/mol)

### Fc1cc(C2CC2)n[nH]1

bond: radicals formed; bond dissociation enthalpy (kJ/mol)
- C-F: fluorine atom ([F]) + [c]1cc(C2CC2)n[nH]1; 535.7
- C-H: Fc1[c]c(C2CC2)n[nH]1 + hydrogen atom ([H]); 508.4
- C-C: Fc1c[c]n[nH]1 + [CH]1CC1; 495.1
- C-H: Fc1cc(C2[CH]C2)n[nH]1 + hydrogen atom ([H]); 454.6
- C-H: Fc1cc([C]2CC2)n[nH]1 + hydrogen atom ([H]); 423.1
- N-H: FC1=CC(C2CC2)=N[N]1 + hydrogen atom ([H]); 402.9

### Fc1cc(Cl)[nH]n1

- C-F: fluorine atom ([F]) + Clc1c[c]n[nH]1; 540.2
- C-H: Fc1[c]c(Cl)[nH]n1 + hydrogen atom ([H]); 516.1
- N-H: FC1=N[N]C(Cl)=C1 + hydrogen atom ([H]); 426.8
- C-Cl: Fc1c[c][nH]n1 + chlorine atom ([Cl]); 419.6

### N#Cc1cc(-c2ccccc2)[nH]n1

- C-C: [C]#N + [c]1cc(-c2ccccc2)[nH]n1; 573.3
- C-C: N#Cc1c[c][nH]n1 + phenyl radical ([c]1ccccc1); 530.1
- C-H: N#Cc1[c]c(-c2ccccc2)[nH]n1 + hydrogen atom ([H]); 509.9
- C-H: N#Cc1cc(-c2cc[c]cc2)[nH]n1 + hydrogen atom ([H]); 474.0
- C-H: N#Cc1cc(-c2c[c]ccc2)[nH]n1 + hydrogen atom ([H]); 473.3
- C-H: N#Cc1cc(-c2[c]cccc2)[nH]n1 + hydrogen atom ([H]); 468.5
- N-H: N#CC1=N[N]C(c2ccccc2)=C1 + hydrogen atom ([H]); 421.2

### N#Cc1cc(C(N)=O)[nH]n1

- C-C: [C]#N + NC(=O)c1c[c]n[nH]1; 571.1
- C-H: N#Cc1[c]c(C(N)=O)[nH]n1 + hydrogen atom ([H]); 508.3
- N-H: N#Cc1cc(C([NH])=O)[nH]n1 + hydrogen atom ([H]); 473.2
- C-C: N#Cc1c[c][nH]n1 + N[C]=O; 459.2
- N-H: N#CC1=N[N]C(C(N)=O)=C1 + hydrogen atom ([H]); 455.5
- C-N: N#Cc1cc([C]=O)[nH]n1 + amino radical ([NH2]); 428.3

### N#Cc1cc(C2CC2)[nH]n1

- C-C: [C]#N + [c]1cc(C2CC2)[nH]n1; 573.3
- C-H: N#Cc1[c]c(C2CC2)[nH]n1 + hydrogen atom ([H]); 508.7
- C-C: N#Cc1c[c][nH]n1 + [CH]1CC1; 507.5
- C-H: N#Cc1cc(C2[CH]C2)[nH]n1 + hydrogen atom ([H]); 454.7
- N-H: N#CC1=N[N]C(C2CC2)=C1 + hydrogen atom ([H]); 430.8
- C-H: N#Cc1cc([C]2CC2)[nH]n1 + hydrogen atom ([H]); 412.3

### N#Cc1cc(C=O)[nH]n1

- C-C: [C]#N + O=Cc1c[c]n[nH]1; 569.1
- C-H: N#Cc1[c]c(C=O)[nH]n1 + hydrogen atom ([H]); 512.1
- N-H: N#CC1=N[N]C(C=O)=C1 + hydrogen atom ([H]); 467.0
- C-C: N#Cc1c[c][nH]n1 + formyl radical ([CH]=O); 442.6
- C-H: N#Cc1cc([C]=O)[nH]n1 + hydrogen atom ([H]); 388.4

### N#Cc1cc(CN)[nH]n1

- C-C: [C]#N + NCc1c[c]n[nH]1; 575.3
- C-H: N#Cc1[c]c(CN)[nH]n1 + hydrogen atom ([H]); 509.8
- N-H: N#CC1=N[N]C(CN)=C1 + hydrogen atom ([H]); 451.9
- C-C: N#Cc1c[c][nH]n1 + [CH2]N; 444.2
- N-H: N#Cc1cc(C[NH])[nH]n1 + hydrogen atom ([H]); 420.8
- C-H: N#Cc1cc([CH]N)[nH]n1 + hydrogen atom ([H]); 351.1
- C-N: [CH2]c1cc(C#N)n[nH]1 + amino radical ([NH2]); 316.8

### N#Cc1cc(Cl)n[nH]1

- C-C: [C]#N + Clc1c[c][nH]n1; 572.3
- C-H: N#Cc1[c]c(Cl)n[nH]1 + hydrogen atom ([H]); 515.5
- N-H: N#CC1=CC(Cl)=N[N]1 + hydrogen atom ([H]); 438.8
- C-Cl: N#Cc1c[c]n[nH]1 + chlorine atom ([Cl]); 415.6